Calculated enthalpies of isomers (isolated molecules, 298.15 K)

**C11H11NO4 (±1.1 kJ/mol)**

isomer                         enthalpy above the lowest of these (kJ/mol)
O=C(O)CCC(=O)/C=C(\O)c1ccncc1  0
O=C(O)CCC(=O)/C=C(/O)c1ccncc1  51

**C12H25ClP2 (±1 kJ/mol)**

isomer                                       enthalpy above the lowest of these (kJ/mol)
C[C@@H](CCl)[C@@H]1CCC[C@H]1[P@](C)CP(C)C    0
C[C@@H](CCl)[C@H]1CCC[C@@H]1[P@@](C)CP(C)C   0
C[C@@H](CCl)[C@@H]1CCC[C@@H]1[P@](C)CP(C)C   8
C[C@@H](CCl)[C@@H]1CCC[C@@H]1[P@@](C)CP(C)C  10

**C9H17N (±0.8 kJ/mol)**

isomer                       enthalpy above the lowest of these (kJ/mol)
CC(C)(C)[N@@]1C[C@@H]1C1CC1  0
CC(C)(C)[N@@]1C[C@H]1C1CC1   24

**C8H9NO2S (±2 kJ/mol)**

isomer                            enthalpy above the lowest of these (kJ/mol)
O=C(O)CNc1cccc(S)c1               0
COC(=O)c1cccc(N)c1S               8
Cc1ccc(N(S)C(=O)O)cc1             20
CSc1cccnc1OC(C)=O                 29
CSc1cc(OC(C)=O)ccn1               30
COC(=O)[C@@H]1N[C@H]1c1cccs1      142
COCC(=O)/N=C/c1cccs1              153
C[S@@](=O)[C@@H]1O[C@H]1c1ccncc1  253